# Acidities of CC(C)c1cnccc1CO (calculated, isolated molecules, 298.15 K, ±2 kJ/mol)

ion formed: atom; deprotonation enthalpy (kJ/mol)
CC(C)c1cnccc1C[O-]: O; 1518.8